Calculated geometry (isolated molecules, Å, at the energy minimum)

CN[C@@H]1NCCCC[C@@H]2SCC[C@H]3[C@@H](C)CO[C@@]123, C14H26N2OS

44
CN[C@@H]1NCCCC[C@@H]2SCC[C@H]3[C@@H](C)CO[C@@]123 C14H26N2OS
C 0.707 -2.116 -2.624
N 0.649 -1.477 -1.320
C -0.086 -0.243 -1.301
N 0.428 0.789 -2.196
C 1.843 0.978 -2.441
C 2.593 1.983 -1.576
C 2.814 1.580 -0.124
C 1.613 1.756 0.812
C 0.706 0.561 1.130
S 1.735 -0.844 1.657
C 0.432 -2.074 1.981
C -0.939 -1.431 2.101
C -1.389 -0.856 0.761
C -2.745 -0.118 0.791
C -3.719 -0.524 1.882
C -2.309 1.332 0.852
O -1.190 1.406 -0.016
C -0.414 0.197 0.142
H 1.180 -1.511 -3.404
H -0.310 -2.335 -2.951
H 1.244 -3.058 -2.535
H 1.561 -1.376 -0.896
H -1.082 -0.483 -1.698
H -0.074 1.654 -2.063
H 1.956 1.287 -3.484
H 2.339 0.010 -2.360
H 3.569 2.138 -2.044
H 2.078 2.949 -1.614
H 3.188 0.554 -0.082
H 3.619 2.202 0.270
H 0.968 2.556 0.444
H 1.994 2.086 1.780
H 0.162 0.878 2.022
H 0.428 -2.791 1.160
H 0.709 -2.587 2.901
H -1.652 -2.199 2.408
H -0.933 -0.679 2.893
H -1.440 -1.698 0.070
H -3.222 -0.266 -0.181
H -3.982 -1.579 1.807
H -4.642 0.051 1.802
H -3.305 -0.351 2.875
H -2.030 1.613 1.877
H -3.056 2.036 0.492

Rotational constants (GHz): 0.540, 0.332, 0.314

FC(F)c1cnc2snnc2c1, C6H3F2N3S

15
FC(F)c1cnc2snnc2c1 C6H3F2N3S
F -0.776 1.608 -2.607
C -0.290 1.901 -1.373
F -1.211 2.665 -0.740
C -0.044 0.634 -0.606
C 0.635 -0.424 -1.245
N 0.931 -1.583 -0.675
C 0.533 -1.700 0.598
S 0.745 -3.046 1.634
N -0.053 -2.245 2.921
N -0.450 -1.073 2.620
C -0.146 -0.714 1.325
C -0.447 0.500 0.705
H 0.606 2.506 -1.510
H 0.939 -0.313 -2.278
H -0.973 1.284 1.230

Rotational constants (GHz): 2.328, 0.472, 0.399

CC[C@@]1(SC)C[C@@H](Cl)C[C@@H]2C[C@H](CN)CNC[C@@]21/C=N/O, C15H28ClN3OS

49
CC[C@@]1(SC)C[C@@H](Cl)C[C@@H]2C[C@H](CN)CNC[C@@]21/C=N/O C15H28ClN3OS
C -3.599 -2.068 -0.339
C -2.498 -1.064 -0.016
C -1.057 -1.576 -0.195
S -0.764 -2.987 0.964
C -1.694 -2.615 2.461
C -0.840 -2.263 -1.557
C -0.692 -1.352 -2.763
Cl -2.282 -0.681 -3.309
C 0.276 -0.223 -2.499
C -0.024 0.540 -1.213
C 0.891 1.795 -1.179
C 1.570 2.195 0.127
C 2.250 3.548 -0.059
N 2.894 3.967 1.184
C 2.595 1.137 0.582
N 2.480 -0.105 -0.179
C 1.413 -0.999 0.254
C 0.005 -0.410 0.022
C -0.451 0.395 1.214
N 0.026 0.222 2.379
O -0.596 1.102 3.291
H -4.558 -1.683 0.006
H -3.681 -2.239 -1.410
H -3.420 -3.027 0.146
H -2.642 -0.180 -0.637
H -2.617 -0.733 1.016
H -2.765 -2.587 2.275
H -1.480 -3.450 3.127
H -1.363 -1.696 2.932
H -1.635 -2.987 -1.721
H 0.087 -2.841 -1.510
H -0.365 -1.944 -3.615
H 0.271 0.468 -3.343
H 1.284 -0.640 -2.423
H -1.053 0.902 -1.284
H 0.297 2.643 -1.530
H 1.685 1.650 -1.914
H 0.819 2.337 0.908
H 1.514 4.270 -0.432
H 3.025 3.451 -0.824
H 3.394 4.836 1.050
H 2.193 4.141 1.893
H 2.505 0.969 1.661
H 3.595 1.533 0.404
H 3.352 -0.609 -0.101
H 1.498 -1.279 1.306
H 1.515 -1.917 -0.324
H -1.226 1.145 1.064
H -0.133 0.909 4.110

Rotational constants (GHz): 0.359, 0.217, 0.168